# Esterification with methanol with CO by substituent (calculated, isolated molecules, 298.15 K, from a machine-learned potential, ±3 kJ/mol)

| substituent | molecule | product | reaction enthalpy (kJ/mol) |
| --- | --- | --- | --- |
| cyano | N#CNC(C(=O)O)c1ccc(C#N)cc1 | COC(=O)C(NC#N)c1ccc(C#N)cc1 + O | -25 |
| bromo | N#Cc1ccc(C(NBr)C(=O)O)cc1 | COC(=O)C(NBr)c1ccc(C#N)cc1 + O | -24 |
| cyanomethyl | N#CCNC(C(=O)O)c1ccc(C#N)cc1 | COC(=O)C(NCC#N)c1ccc(C#N)cc1 + O | -24 |
| propargyl | C#CCNC(C(=O)O)c1ccc(C#N)cc1 | C#CCNC(C(=O)OC)c1ccc(C#N)cc1 + O | -23 |
| acetamido | CC(=O)NNC(C(=O)O)c1ccc(C#N)cc1 | COC(=O)C(NNC(C)=O)c1ccc(C#N)cc1 + O | -23 |
| H | N#Cc1ccc(C(N)C(=O)O)cc1 | COC(=O)C(N)c1ccc(C#N)cc1 + O | -22 |
| ethyl | CCNC(C(=O)O)c1ccc(C#N)cc1 | CCNC(C(=O)OC)c1ccc(C#N)cc1 + O | -21 |
| methoxymethyl | COCNC(C(=O)O)c1ccc(C#N)cc1 | COCNC(C(=O)OC)c1ccc(C#N)cc1 + O | -16 |